**Bond dissociation enthalpy by substituent (computed, isolated molecules, 298.15 K, machine-learned potential, ±0.5 kcal/mol)**

substituent: molecule; product; bond dissociation enthalpy (kcal/mol)
2-furyl: C=CCOC(C=C)c1ccco1; C=CCO[CH]c1ccco1 + [CH]=C; 84.8
chloromethyl: C=CCOC(C=C)CCl; C=CCO[CH]CCl + [CH]=C; 93.9
fluoromethyl: C=CCOC(C=C)CF; C=CCO[CH]CF + [CH]=C; 95.1
mercapto: C=CCOC(S)C=C; C=CCO[CH]S + [CH]=C; 96.1
tert-butyl: C=CCOC(C=C)C(C)(C)C; C=CCO[CH]C(C)(C)C + [CH]=C; 97.0

aminomethyl: CN(C)c1cc(CN)no1; CN(C)c1[c]c(CN)no1 + [H]; 120.9
acetoxy: CC(=O)Oc1cc(N(C)C)on1; CC(=O)Oc1[c]c(N(C)C)on1 + [H]; 121.5
acetyl: CC(=O)c1cc(N(C)C)on1; CC(=O)c1[c]c(N(C)C)on1 + [H]; 122.8
cyano: CN(C)c1cc(C#N)no1; CN(C)c1[c]c(C#N)no1 + [H]; 122.8
nitro: CN(C)c1cc([N+](=O)[O-])no1; CN(C)c1[c]c([N+](=O)[O-])no1 + [H]; 123.6

formyl: O=CCCCC[N+](=O)[O-]; O=C[CH]CCC[N+](=O)[O-] + [H]; 91.2
acetamido: CC(=O)NCCCC[N+](=O)[O-]; CC(=O)N[CH]CCC[N+](=O)[O-] + [H]; 95.4
methyl: CCCCC[N+](=O)[O-]; C[CH]CCC[N+](=O)[O-] + [H]; 98.6
acetoxy: CC(=O)OCCCC[N+](=O)[O-]; CC(=O)O[CH]CCC[N+](=O)[O-] + [H]; 99.3
benzyl: O=[N+]([O-])CCCCCc1ccccc1; O=[N+]([O-])CCC[CH]Cc1ccccc1 + [H]; 99.4